Enthalpies of isomers (calculated, isolated molecules, 298.15 K)

C7H12F3NO2Si (±1 kJ/mol)

| isomer | relative enthalpy (kJ/mol) |
| --- | --- |
| C[Si](C)(C)CC(=O)/N=C\OC(F)(F)F | 7.3 |
| C[Si](C)(C)CC(=O)/N=C/OC(F)(F)F | 0.0 |

C11H8F3NO2S (±3 kJ/mol)

| isomer | relative enthalpy (kJ/mol) |
| --- | --- |
| N#Cc1ccc(CSC(=O)COC(F)(F)F)cc1 | 7.9 |
| CS(=O)(=O)c1ccc2ccc(C(F)(F)F)nc2c1 | 3.0 |
| C[S@](=O)c1cc(-c2ccc(C(F)(F)F)cc2)no1 | 203.4 |
| CS(=O)(=O)c1ccc2ccc(C(F)(F)F)cc2n1 | 0.0 |
| N#Cc1ccc(CC(=O)SCOC(F)(F)F)cc1 | 11.7 |

C15H9N5O (±4 kJ/mol)

| isomer | relative enthalpy (kJ/mol) |
| --- | --- |
| c1cnc2ccc(Oc3cnc4nccnc4c3)nc2c1 | 0.0 |
| c1cc(Oc2cc3nnccc3cn2)c2cnncc2c1 | 188.9 |

C7H16OSSi (±0.8 kJ/mol)

| isomer | relative enthalpy (kJ/mol) |
| --- | --- |
| CS/C=C/[C@H](O)[Si](C)(C)C | 3.9 |
| CS/C=C\[C@H](O)[Si](C)(C)C | 0.0 |